**Bond lengths and angles of CS[C@@H]1CCCS[C@H](B(O)O)[C@H]1C(F)F, computed (isolated molecules, atoms numbered as in the SMILES, hydrogens last)**

bond	length (Å)
C1-S2	1.800
S2-C3	1.821
C3-C4	1.538
C4-C5	1.529
C5-C6	1.527
C6-S7	1.809
S7-C8	1.819
C8-B9	1.592
B9-O10	1.357
B9-O11	1.364
C8-C12	1.536
C12-C13	1.519
C13-F14	1.358
C13-F15	1.363
C12-C3	1.539

angle	value (degrees)
C1-S2-C3	100.3
S2-C3-C4	109.3
S2-C3-C12	112.2
C4-C3-C12	116.9
C3-C4-C5	118.1
C4-C5-C6	116.2
C5-C6-S7	114.9
C6-S7-C8	101.3
S7-C8-B9	112.2
S7-C8-C12	117.9
B9-C8-C12	114.1
C8-B9-O10	122.5
C8-B9-O11	117.8
O10-B9-O11	119.3